Conformers (calculated, isolated molecules, atoms numbered as in the SMILES, hydrogens last, from a machine-learned potential, ±0.4 kJ/mol):

CC/C(O)=C\COC:

conformer	shape	relative energy (kJ/mol)
1	C1-C2-C3-O4 66°; C2-C3-O4-H14 -179°; C3-C5-C6-O7 112°; C5-C6-O7-C8 -70°	0.0
2	C1-C2-C3-O4 -72°; C2-C3-O4-H14 177°; C3-C5-C6-O7 112°; C5-C6-O7-C8 -71°	0.0
3	C1-C2-C3-O4 -72°; C2-C3-O4-H14 178°; C3-C5-C6-O7 108°; C5-C6-O7-C8 175°	1.9
4	C1-C2-C3-O4 73°; C2-C3-O4-H14 -179°; C3-C5-C6-O7 -103°; C5-C6-O7-C8 -175°	2.0
5	C1-C2-C3-O4 -74°; C2-C3-O4-H14 178°; C3-C5-C6-O7 -67°; C5-C6-O7-C8 -65°	2.2

CC/C(O)=C/OC:

conformer	shape	relative energy (kJ/mol)
1	C1-C2-C3-O4 -61°; C2-C3-O4-H13 -179°; C3-C5-O6-C7 139°	0.0
2	C1-C2-C3-O4 -178°; C2-C3-O4-H13 -179°; C3-C5-O6-C7 141°	1.3
3	C1-C2-C3-O4 64°; C2-C3-O4-H13 8°; C3-C5-O6-C7 157°	23.7
4	C1-C2-C3-O4 -179°; C2-C3-O4-H13 3°; C3-C5-O6-C7 155°	24.5

CC/C(O)=C/[S@@](C)=O:

conformer	shape	relative energy (kJ/mol)
1	C1-C2-C3-O4 -64°; C2-C3-O4-H14 169°; C3-C5-S6-C7 -95°; hydrogen bond O4-H···O8 1.68 Å	0.0
2	C1-C2-C3-O4 61°; C2-C3-O4-H14 172°; C3-C5-S6-C7 -97°; hydrogen bond O4-H···O8 1.68 Å	0.1
3	C1-C2-C3-O4 179°; C2-C3-O4-H14 -178°; C3-C5-S6-C7 127°	25.8
4	C1-C2-C3-O4 63°; C2-C3-O4-H14 -178°; C3-C5-S6-C7 129°	25.9
5	C1-C2-C3-O4 -63°; C2-C3-O4-H14 -179°; C3-C5-S6-C7 128°	26.1

CC/C(O)=C\[S@@](C)=O:

conformer	shape	relative energy (kJ/mol)
1	C1-C2-C3-O4 -68°; C2-C3-O4-H14 176°; C3-C5-S6-C7 136°	0.0
2	C1-C2-C3-O4 72°; C2-C3-O4-H14 -179°; C3-C5-S6-C7 130°	0.2
3	C1-C2-C3-O4 75°; C2-C3-O4-H14 -176°; C3-C5-S6-C7 -84°	7.6
4	C1-C2-C3-O4 -67°; C2-C3-O4-H14 180°; C3-C5-S6-C7 -81°	8.8

CC/C(O)=C/c1ccc(N)cc1:

conformer	shape	relative energy (kJ/mol)
1	C1-C2-C3-O4 -64°; C2-C3-O4-H18 173°; C3-C5-C6-C7 136°; C8-C9-N10-H22 -156°	0.0
2	C1-C2-C3-O4 -178°; C2-C3-O4-H18 -173°; C3-C5-C6-C7 45°; C8-C9-N10-H22 -27°	0.6
3	C1-C2-C3-O4 180°; C2-C3-O4-H18 0°; C3-C5-C6-C7 0°; C8-C9-N10-H22 -156°	7.4
4	C1-C2-C3-O4 -65°; C2-C3-O4-H18 0°; C3-C5-C6-C7 -1°; C8-C9-N10-H22 -156°	7.8

CC/C(O)=C\c1ccc(N)cc1:

conformer	shape	relative energy (kJ/mol)
1	C1-C2-C3-O4 -70°; C2-C3-O4-H18 178°; C3-C5-C6-C7 -42°; C8-C9-N10-H22 -27°	0.0
2	C1-C2-C3-O4 70°; C2-C3-O4-H18 -178°; C3-C5-C6-C7 42°; C8-C9-N10-H22 -157°	0.1
3	C1-C2-C3-O4 53°; C2-C3-O4-H18 179°; C3-C5-C6-C7 -47°; C8-C9-N10-H22 -27°	2.4
4	C1-C2-C3-O4 70°; C2-C3-O4-H18 10°; C3-C5-C6-C7 42°; C8-C9-N10-H22 155°	6.9
5	C1-C2-C3-O4 71°; C2-C3-O4-H18 7°; C3-C5-C6-C7 90°; C8-C9-N10-H22 -27°	13.0